Calculated acidities (isolated molecules, 298.15 K, machine-learned potential, ±2 kJ/mol)

**O=C(CC(F)F)ON=CC(F)F**

ion formed: atom | deprotonation enthalpy (kJ/mol)
- O=C([CH-]C(F)F)ON=CC(F)F: C | 1427

**O=C(CC(F)F)ON=C[SiH3]**

- O=C([CH-]C(F)F)ON=C[SiH3]: C | 1446